# Conformers of CC(=O)N/C=C\[N+](=O)[O-], calculated (isolated molecules, atoms numbered as in the SMILES, hydrogens last, ±0.4 kJ/mol)

conformer	shape	relative energy (kJ/mol)
1	C1-C2-N4-C5 179°; C2-N4-C5-C6 180°; C5-C6-N7-O8 -180°; hydrogen bond N4-H···O9 1.97 Å	0.0
2	C1-C2-N4-C5 0°; C2-N4-C5-C6 180°; C5-C6-N7-O8 0°; hydrogen bond N4-H···O8 1.99 Å	13.7